## Tautomers (computed, gas phase, 298.15 K, machine-learned potential, ±3 kJ/mol)

| tautomer A | tautomer B | ΔH (A to B) (kJ/mol) | ΔG (A to B) (kJ/mol) |
| --- | --- | --- | --- |
| Fc1ccc(CC(=S)OCc2ccco2)cc1 | Fc1ccc(C=C(S)OCc2ccco2)cc1 | 53 | 49 |